Computed positions (Å), relaxed molecules. Atoms in the order of the SMILES, hydrogens last

atom  x (Å)   y (Å)   z (Å)
C1    0.945   3.618   3.573
C2    0.370   3.108   2.646
C3    -0.308  2.460   1.525
C4    0.415   1.189   1.096
C5    -0.268  0.489   -0.053
O6    -1.247  0.968   -0.595
C7    0.318   -0.833  -0.480
C8    -0.266  -1.368  -1.779
O9    -1.669  -1.547  -1.677
C10   0.294   -2.732  -2.124
O11   -0.030  -3.686  -1.133
H12   1.442   4.078   4.391
H13   -1.334  2.223   1.804
H14   -0.372  3.149   0.683
H15   1.442   1.412   0.798
H16   0.495   0.486   1.927
H17   1.402   -0.725  -0.564
H18   0.143   -1.556  0.322
H19   -0.032  -0.673  -2.595
H20   -2.035  -0.685  -1.454
H21   1.381   -2.692  -2.185
H22   -0.098  -3.033  -3.098
H23   -0.985  -3.648  -1.030

SMILES: C#CCCC(=O)C[C@H](O)CO

atom  x (Å)   y (Å)   z (Å)
C1    -0.987  2.113   -0.371
C2    -0.911  0.742   0.291
C3    -0.287  0.848   1.685
O4    1.095   1.128   1.637
C5    -0.130  -0.198  -0.625
S6    0.208   -1.809  0.115
C7    0.929   -2.549  -1.349
O8    1.342   -1.612  1.067
H9    0.008   2.557   -0.418
H10   -1.628  2.780   0.205
H11   -1.386  2.051   -1.384
H12   -1.924  0.345   0.414
H13   -0.471  -0.069  2.251
H14   -0.768  1.667   2.221
H15   1.530   0.269   1.534
H16   -0.683  -0.380  -1.548
H17   0.848   0.223   -0.868
H18   1.306   -3.525  -1.052
H19   0.164   -2.661  -2.115
H20   1.747   -1.920  -1.693

SMILES: C[C@H](CO)C[S@@](C)=O